## Vibrations (calculated, gas phase, harmonic)

### C=CC[C@@H](C=C)NC=C, C8H13N

Frequencies (harmonic, cm-1): 67, 84, 88, 101, 177, 204, 226, 311, 341, 408, 427, 515, 529, 630, 644, 700, 718, 822, 865, 927, 938, 944, 951, 998, 1015, 1018, 1023, 1050, 1096, 1126, 1185, 1233, 1264, 1294, 1310, 1325, 1345, 1358, 1361, 1457, 1458, 1464, 1485, 1524, 1689, 1693, 1694, 2962, 3040, 3092, 3139, 3139, 3147, 3158, 3171, 3183, 3235, 3235, 3271, 3586
Zero-point energy: 505 kJ/mol
Entropy at 298.15 K (vibrations below 60 cm^-1 counted as 60): 418.8 J/(mol K)
Rotational constants (GHz): 2.141, 1.117, 0.799

### CCOc1sc(/C=C\Cc2nnns2)c2ccccc12, C14H13N3OS2

Frequencies (harmonic, cm-1): 15, 27, 39, 56, 70, 82, 93, 141, 154, 167, 178, 188, 249, 271, 288, 300, 324, 370, 407, 437, 467, 484, 497, 533, 541, 555, 603, 615, 655, 664, 669, 682, 718, 721, 755, 757, 774, 831, 849, 898, 914, 931, 964, 966, 972, 990, 992, 1008, 1022, 1053, 1077, 1128, 1151, 1167, 1184, 1191, 1202, 1227, 1243, 1275, 1294, 1311, 1312, 1323, 1370, 1395, 1411, 1429, 1453, 1466, 1473, 1478, 1494, 1500, 1509, 1527, 1545, 1571, 1654, 1658, 3022, 3043, 3056, 3068, 3091, 3139, 3144, 3162, 3182, 3189, 3194, 3203, 3212
Zero-point energy: 650 kJ/mol
Entropy at 298.15 K (vibrations below 60 cm^-1 counted as 60): 582.9 J/(mol K)
Rotational constants (GHz): 0.406, 0.218, 0.161

### CC(=O)c1cccnc1CC(=O)O, C9H9NO3

Frequencies (harmonic, cm-1): 28, 43, 82, 100, 120, 135, 218, 246, 320, 334, 391, 402, 469, 511, 532, 596, 608, 618, 652, 662, 724, 777, 816, 876, 908, 951, 966, 977, 1000, 1042, 1068, 1103, 1144, 1168, 1209, 1238, 1260, 1295, 1307, 1331, 1392, 1417, 1446, 1472, 1482, 1484, 1489, 1616, 1635, 1752, 1809, 3049, 3085, 3125, 3137, 3168, 3180, 3195, 3214, 3773
Zero-point energy: 443 kJ/mol
Entropy at 298.15 K (vibrations below 60 cm^-1 counted as 60): 455.7 J/(mol K)
Rotational constants (GHz): 1.157, 0.731, 0.518

### CC(=O)CCC(=N)[Si](C)(C)C, C8H17NOSi

Frequencies (harmonic, cm-1): 20, 33, 56, 92, 121, 130, 153, 156, 163, 174, 191, 203, 210, 244, 280, 328, 376, 425, 451, 484, 594, 632, 680, 698, 701, 708, 741, 766, 778, 849, 861, 867, 876, 903, 960, 977, 1028, 1044, 1089, 1195, 1220, 1250, 1288, 1290, 1297, 1314, 1376, 1401, 1412, 1451, 1458, 1460, 1460, 1462, 1470, 1471, 1474, 1479, 1486, 1623, 1774, 3027, 3028, 3030, 3030, 3041, 3043, 3073, 3109, 3110, 3111, 3112, 3113, 3115, 3115, 3117, 3162, 3432
Zero-point energy: 622 kJ/mol
Entropy at 298.15 K (vibrations below 60 cm^-1 counted as 60): 520.7 J/(mol K)
Rotational constants (GHz): 1.726, 0.473, 0.467